# Isomers (calculated, isolated molecules, 298.15 K)

## C9H12N2O (±2 kJ/mol)

isomer	enthalpy above the lowest of these (kJ/mol)
CCNc1cccc(C(N)=O)c1	0.0
CC(=O)CNc1cccc(N)c1	54.0
C=C(C)c1nccc(COC)n1	154.1
CN(CCc1ccccc1)N=O	259.7

## C18H16 (±1.2 kJ/mol)

isomer	enthalpy above the lowest of these (kJ/mol)
c1ccc([C@H]2C=C[C@H](c3ccccc3)C=C2)cc1	0.0
c1ccc([C@H]2C=C[C@@H](c3ccccc3)C=C2)cc1	0.3

## C5H5N7O2 (±3 kJ/mol)

isomer	enthalpy above the lowest of these (kJ/mol)
O=C(Nc1cnoc1)Nc1nn[nH]n1	0.0
NNc1nc(/N=N/c2conn2)co1	245.6
NNc1nonc1Oc1cncnn1	284.4
N#C/C(=C/C=N/O)ONc1nnn[nH]1	346.3